Tautomers, calculated (isolated molecules, 298.15 K, from a machine-learned potential, ±3 kJ/mol)

tautomer A	tautomer B	ΔH (A to B) (kJ/mol)	ΔG (A to B) (kJ/mol)
CC(C)=C1C=NC(Cc2ccccc2)=CN1	CC(C)c1cnc(Cc2ccccc2)cn1	-90.3	-85.4
CC(C)C1=CNC(=Cc2ccccc2)C=N1	CC(C)c1cnc(Cc2ccccc2)cn1	-72.6	-73.5
C=C(O)OCNC(O)=CN	CC(=O)OCNC(=O)CN	-200.3	-203.7
CC(=O)OCNC(O)=CN	CC(=O)OCNC(=O)CN	-111.0	-113.2
C=C(O)OCN=C(O)CN	CC(=O)OCNC(=O)CN	-177.3	-181.5
CC(=O)OCN=C(O)CN	CC(=O)OCNC(=O)CN	-63.0	-66.1
C#CCN=C(O)NCc1ccccc1	C#CCNC(=O)NCc1ccccc1	-62.0	-64.5
C#CCNC(O)=NCc1ccccc1	C#CCNC(=O)NCc1ccccc1	-66.5	-67.0
C=C(O)Oc1cccc(C(O)=CCC)c1	CCCC(=O)c1cccc(OC(C)=O)c1	-149.1	-150.6
C=C(O)Oc1cccc(C(=O)CCC)c1	CCCC(=O)c1cccc(OC(C)=O)c1	-103.2	-105.9
CCC=C(O)c1cccc(OC(C)=O)c1	CCCC(=O)c1cccc(OC(C)=O)c1	-47.4	-47.1
CCCOC(O)=Cc1ccc(C)cc1	CCCOC(=O)Cc1ccc(C)cc1	-94.2	-93.2
CC(C)(C)C(C=CO)C=C(O)O	CC(C)(C)C(CC=O)CC(=O)O	-138.4	-135.4
CC(C)(C)C(C=C(O)O)CC=O	CC(C)(C)C(CC=O)CC(=O)O	-78.9	-82.1
CC(C)(C)C(C=CO)CC(=O)O	CC(C)(C)C(CC=O)CC(=O)O	-29.3	-28.0